Conformers, computed (gas phase, atoms numbered as in the SMILES, hydrogens last, machine-learned potential, ±0.4 kJ/mol)

**CC[C@H]([C@H]1NCCO1)[C@](C)(CC(=O)O)CN(C)C**

conformer,shape,ΔE (kJ/mol)
1,C1-C2-C3-C4 -96°; C2-C3-C4-N5 -69°; C2-C3-C9-C10 53°; C3-C9-C11-C12 150°; C9-C11-C12-O13 -117°; hydrogen bond O14-H···N16 1.69 Å,0.00
2,C1-C2-C3-C4 66°; C2-C3-C4-N5 53°; C2-C3-C9-C10 92°; C3-C9-C11-C12 153°; C9-C11-C12-O13 -120°; hydrogen bond O14-H···N16 1.66 Å,8.23
3,C1-C2-C3-C4 -52°; C2-C3-C4-N5 -166°; C2-C3-C9-C10 -44°; C3-C9-C11-C12 169°; C9-C11-C12-O13 20°; hydrogen bond N5-H···N16 2.01 Å,14.74
4,C1-C2-C3-C4 -52°; C2-C3-C4-N5 -167°; C2-C3-C9-C10 -42°; C3-C9-C11-C12 68°; C9-C11-C12-O13 -67°; hydrogen bond N5-H···N16 2.02 Å,15.71
5,C1-C2-C3-C4 -61°; C2-C3-C4-N5 -37°; C2-C3-C9-C10 77°; C3-C9-C11-C12 -52°; C9-C11-C12-O13 -17°,16.26

**CC[C@H]([C@H]1NCCO1)[C@@](C)(CC(=O)O)CN(C)C**

conformer,shape,ΔE (kJ/mol)
1,C1-C2-C3-C4 -66°; C2-C3-C4-N5 107°; C2-C3-C9-C10 61°; C3-C9-C11-C12 33°; C9-C11-C12-O13 -122°; hydrogen bond O14-H···N16 1.66 Å,0.00
2,C1-C2-C3-C4 -65°; C2-C3-C4-N5 103°; C2-C3-C9-C10 60°; C3-C9-C11-C12 50°; C9-C11-C12-O13 -59°; hydrogen bond N5-H···O13 2.15 Å,9.26
3,C1-C2-C3-C4 -140°; C2-C3-C4-N5 -43°; C2-C3-C9-C10 -39°; C3-C9-C11-C12 -70°; C9-C11-C12-O13 -82°; hydrogen bond O14-H···N5 1.81 Å,13.90
4,C1-C2-C3-C4 -163°; C2-C3-C4-N5 -61°; C2-C3-C9-C10 38°; C3-C9-C11-C12 55°; C9-C11-C12-O13 16°,15.76
5,C1-C2-C3-C4 -95°; C2-C3-C4-N5 -67°; C2-C3-C9-C10 -66°; C3-C9-C11-C12 176°; C9-C11-C12-O13 -111°,18.32

**CC[C@H]([C@@H]1NCCO1)[C@](C)(CC(=O)O)CN(C)C**

conformer,shape,ΔE (kJ/mol)
1,C1-C2-C3-C4 -64°; C2-C3-C4-N5 91°; C2-C3-C9-C10 66°; C3-C9-C11-C12 -37°; C9-C11-C12-O13 129°; hydrogen bond O14-H···N16 1.66 Å,0.00
2,C1-C2-C3-C4 -128°; C2-C3-C4-N5 73°; C2-C3-C9-C10 71°; C3-C9-C11-C12 172°; C9-C11-C12-O13 76°,12.50
3,C1-C2-C3-C4 58°; C2-C3-C4-N5 167°; C2-C3-C9-C10 93°; C3-C9-C11-C12 180°; C9-C11-C12-O13 -103°; hydrogen bond O14-H···N16 1.74 Å,17.08
4,C1-C2-C3-C4 -100°; C2-C3-C4-N5 54°; C2-C3-C9-C10 53°; C3-C9-C11-C12 176°; C9-C11-C12-O13 -60°,20.95
5,C1-C2-C3-C4 -119°; C2-C3-C4-N5 173°; C2-C3-C9-C10 69°; C3-C9-C11-C12 -174°; C9-C11-C12-O13 120°,25.39

**CC[C@H]([C@@H]1NCCO1)[C@@](C)(CC(=O)O)CN(C)C**

conformer,shape,ΔE (kJ/mol)
1,C1-C2-C3-C4 -130°; C2-C3-C4-N5 72°; C2-C3-C9-C10 -49°; C3-C9-C11-C12 -168°; C9-C11-C12-O13 -74°,0.00
2,C1-C2-C3-C4 -67°; C2-C3-C4-N5 81°; C2-C3-C9-C10 55°; C3-C9-C11-C12 60°; C9-C11-C12-O13 120°,8.04
3,C1-C2-C3-C4 61°; C2-C3-C4-N5 166°; C2-C3-C9-C10 85°; C3-C9-C11-C12 173°; C9-C11-C12-O13 16°,9.10
4,C1-C2-C3-C4 46°; C2-C3-C4-N5 49°; C2-C3-C9-C10 53°; C3-C9-C11-C12 68°; C9-C11-C12-O13 115°,10.33
5,C1-C2-C3-C4 48°; C2-C3-C4-N5 48°; C2-C3-C9-C10 44°; C3-C9-C11-C12 -83°; C9-C11-C12-O13 -62°,18.99

**c1nnc2c(n1)C[C@H]1SCCC[C@H]1C2**

conformer,shape,ΔE (kJ/mol)
1,C7 on C8 equatorial; C14 on C13 axial,0.00
2,differs in other angles,17.56
3,differs in other angles,23.36
4,differs in other angles,28.35

**NC1=C[C@H]([C@H]2CO2)C1**

conformer,shape,ΔE (kJ/mol)
1,H9-N1-C2-C3 21°; C3-C4-C5-C6 107°,0.00
2,H9-N1-C2-C3 -21°; C3-C4-C5-C6 -20°,1.64
3,H9-N1-C2-C3 20°; C3-C4-C5-C6 -139°,2.33